# Computed reaction energies (isolated molecules, 298.15 K, ±3 kJ/mol)

| reaction | type | ΔH (kJ/mol) | ΔG (kJ/mol) |
| --- | --- | --- | --- |
| CB(O)O + CC(=O)N=[N+]=[N-] -> [N-]=[N+]=NC(=O)CB(O)O + methane, C | reverse of the exchange of groups with methane | -10 | 5 |
| O=C=C(CCl)CCCO -> C=CCC(=C=O)CCl + water, O | reverse of the addition of water to the C=C bond | 37 | -11 |
| FN1CCN(Br)C(Cl)C1 + hydrogen chloride, Cl -> FN1CCN(Br)CC1 + chlorine, ClCl | reverse of the chlorination of a saturated carbon | 120 | 117 |
| formaldehyde, C=O + CCC=CC(=O)OC -> COC(=O)C=CCC=O + methane, C | reverse of the exchange of groups with methane | -39 | -33 |